## Reaction enthalpies from bond strengths, calculated (isolated molecules, 298.15 K, bond dissociation enthalpies in kJ/mol, ±2 kJ/mol)

COCC(O)C[N+](=O)[O-] + chlorine (ClCl) -> O=[N+]([O-])CC(O)Cl + COCCl; broken C-C in COCC(O)C[N+](=O)[O-] 348, Cl-Cl in chlorine (ClCl) 242; formed C-Cl in O=[N+]([O-])CC(O)Cl 336, C-Cl in COCCl 349; ΔH 590 - 685 = -95 kJ/mol

COCC(O)Cc1ccccc1 + hydrogen fluoride (F) -> COCC(O)Cc1cccc(F)c1 + hydrogen ([H][H]); broken C-H in COCC(O)Cc1ccccc1 471, F-H in hydrogen fluoride (F) 570; formed C-F in COCC(O)Cc1cccc(F)c1 530, H-H in hydrogen ([H][H]) 435; ΔH 1041 - 965 = 76 kJ/mol

COCCC(O)C=O + chlorine (ClCl) -> COC(Cl)CC(O)C=O + hydrogen chloride (Cl); broken C-H in COCCC(O)C=O 400, Cl-Cl in chlorine (ClCl) 242; formed C-Cl in COC(Cl)CC(O)C=O 354, H-Cl in hydrogen chloride (Cl) 431; ΔH 642 - 785 = -143 kJ/mol

COCCC(O)c1ccc(C(F)(F)F)cc1 + bromine (BrBr) -> COC(Br)CC(O)c1ccc(C(F)(F)F)cc1 + hydrogen bromide (Br); broken C-H in COCCC(O)c1ccc(C(F)(F)F)cc1 401, Br-Br in bromine (BrBr) 192; formed C-Br in COC(Br)CC(O)c1ccc(C(F)(F)F)cc1 293, H-Br in hydrogen bromide (Br) 365; ΔH 593 - 658 = -65 kJ/mol